Conformers, calculated (isolated molecules, atoms numbered as in the SMILES, hydrogens last, from a machine-learned potential, ±0.1 kcal/mol)

**CS[C@@H](N)C(=O)NCc1ccc(Cl)cc1**

conformer  shape                                                                                        ΔE (kcal/mol)
1          C1-S2-C3-N4 -64°; S2-C3-N4-H20 -45°; S2-C3-C5-O6 76°; C3-C5-N7-C8 169°; C5-N7-C8-C9 -82°     0.00
2          C1-S2-C3-N4 -66°; S2-C3-N4-H20 -37°; S2-C3-C5-O6 -97°; C3-C5-N7-C8 -176°; C5-N7-C8-C9 -97°   0.21
3          C1-S2-C3-N4 164°; S2-C3-N4-H20 -54°; S2-C3-C5-O6 85°; C3-C5-N7-C8 169°; C5-N7-C8-C9 -87°     0.39
4          C1-S2-C3-N4 -66°; S2-C3-N4-H20 87°; S2-C3-C5-O6 -100°; C3-C5-N7-C8 -173°; C5-N7-C8-C9 -139°  0.47
5          C1-S2-C3-N4 168°; S2-C3-N4-H20 43°; S2-C3-C5-O6 56°; C3-C5-N7-C8 -177°; C5-N7-C8-C9 91°      0.90

**CS[C@@H](N)C(=O)NCc1ccc(N)cc1**

conformer  shape                                                                                                                       ΔE (kcal/mol)
1          C1-S2-C3-N4 -64°; S2-C3-N4-H20 -37°; S2-C3-C5-O6 -95°; C3-C5-N7-C8 -168°; C5-N7-C8-C9 114°                                  0.00
2          C1-S2-C3-N4 -59°; S2-C3-N4-H20 155°; S2-C3-C5-O6 -149°; C3-C5-N7-C8 178°; C5-N7-C8-C9 175°; hydrogen bond N4-H···O6 2.14 Å  0.37
3          C1-S2-C3-N4 167°; S2-C3-N4-H20 -175°; S2-C3-C5-O6 88°; C3-C5-N7-C8 166°; C5-N7-C8-C9 -81°                                   1.11
4          C1-S2-C3-N4 65°; S2-C3-N4-H20 62°; S2-C3-C5-O6 -137°; C3-C5-N7-C8 -178°; C5-N7-C8-C9 90°                                    1.36
5          C1-S2-C3-N4 67°; S2-C3-N4-H20 172°; S2-C3-C5-O6 -147°; C3-C5-N7-C8 171°; C5-N7-C8-C9 -94°                                   1.47